**Bond dissociation enthalpies, computed (gas phase, 298.15 K, some bonds left out, machine-learned potential, ±0.03 eV)**

**COC(CC(C)(C)C)(OC)c1ccc(C#N)cc1**

| bond | radicals formed | bond dissociation enthalpy (eV) |
| --- | --- | --- |
| C-C | CO[C](OC)c1ccc(C#N)cc1 + [CH2]C(C)(C)C | 3.235 |
| C-O | C[O] + CO[C](CC(C)(C)C)c1ccc(C#N)cc1 | 3.258 |
| C-O | [CH3] + COC([O])(CC(C)(C)C)c1ccc(C#N)cc1 | 3.580 |
| C-C | COC(C[C](C)C)(OC)c1ccc(C#N)cc1 + [CH3] | 3.616 |
| C-C | [CH2]C(OC)(OC)c1ccc(C#N)cc1 + C[C](C)C | 3.668 |
| C-H | [CH2]OC(CC(C)(C)C)(OC)c1ccc(C#N)cc1 + [H] | 4.171 |
| C-H | COC([CH]C(C)(C)C)(OC)c1ccc(C#N)cc1 + [H] | 4.277 |
| C-C | CO[C](CC(C)(C)C)OC + N#Cc1cc[c]cc1 | 4.298 |
| C-H | [CH2]C(C)(C)CC(OC)(OC)c1ccc(C#N)cc1 + [H] | 4.393 |
| C-H | COC(CC(C)(C)C)(OC)c1[c]cc(C#N)cc1 + [H] | 4.933 |
| C-H | COC(CC(C)(C)C)(OC)c1c[c]c(C#N)cc1 + [H] | 4.954 |
| C-C | COC(CC(C)(C)C)(OC)c1cc[c]cc1 + [C]#N | 5.818 |

**CSCOC(=O)CN(C)C**

| bond | radicals formed | bond dissociation enthalpy (eV) |
| --- | --- | --- |
| C-S | C[S] + [CH2]OC(=O)CN(C)C | 3.125 |
| C-S | [CH3] + CN(C)CC(=O)OC[S] | 3.189 |
| C-N | [CH2]C(=O)OCSC + C[N]C | 3.226 |
| C-N | C[N]CC(=O)OCSC + [CH3] | 3.476 |
| C-H | CSCOC(=O)[CH]N(C)C + [H] | 3.536 |
| C-C | CSCO[C]=O + [CH2]N(C)C | 3.625 |
| C-H | [CH2]N(C)CC(=O)OCSC + [H] | 4.014 |
| C-H | CS[CH]OC(=O)CN(C)C + [H] | 4.100 |
| C-O | CSC[O] + CN(C)C[C]=O | 4.119 |
| C-H | [CH2]SCOC(=O)CN(C)C + [H] | 4.135 |

**C=Cc1cccc(C(=O)Cc2ccccc2)c1**

| bond | radicals formed | bond dissociation enthalpy (eV) |
| --- | --- | --- |
| C-C | C=Cc1cccc([C]=O)c1 + [CH2]c1ccccc1 | 3.136 |
| C-H | C=Cc1cccc(C(=O)[CH]c2ccccc2)c1 + [H] | 3.663 |
| C-C | [CH2]C(=O)c1cccc(C=C)c1 + [c]1ccccc1 | 4.226 |
| C-C | C=Cc1c[c]ccc1 + O=[C]Cc1ccccc1 | 4.284 |
| C-H | C=[C]c1cccc(C(=O)Cc2ccccc2)c1 + [H] | 4.503 |
| C-H | C=Cc1[c]c(C(=O)Cc2ccccc2)ccc1 + [H] | 4.814 |
| C-H | [CH]=Cc1cccc(C(=O)Cc2ccccc2)c1 + [H] | 4.821 |
| C-H | C=Cc1cc[c]c(C(=O)Cc2ccccc2)c1 + [H] | 4.870 |
| C-H | C=Cc1cccc(C(=O)Cc2[c]cccc2)c1 + [H] | 4.876 |
| C-H | C=Cc1[c]ccc(C(=O)Cc2ccccc2)c1 + [H] | 4.885 |
| C-H | C=Cc1cccc(C(=O)Cc2c[c]ccc2)c1 + [H] | 4.886 |
| C-H | C=Cc1c[c]cc(C(=O)Cc2ccccc2)c1 + [H] | 4.888 |
| C-H | C=Cc1cccc(C(=O)Cc2cc[c]cc2)c1 + [H] | 4.900 |
| C-C | [CH]=C + O=C(Cc1ccccc1)c1c[c]ccc1 | 5.046 |